# Conformers, calculated (gas phase, atoms numbered as in the SMILES, hydrogens last, ±0.4 kJ/mol)

## COc1ccc(CN(C=O)CCC(C)=O)cc1

conformer,shape,ΔE (kJ/mol)
1,C1-O2-C3-C4 -2°; C5-C6-C7-N8 -124°; C6-C7-N8-C9 -93°; C7-N8-C9-O10 1°; C7-N8-C11-C12 -65°,0.00
2,C1-O2-C3-C4 -1°; C5-C6-C7-N8 -67°; C6-C7-N8-C9 114°; C7-N8-C9-O10 -177°; C7-N8-C11-C12 -110°,2.44
3,C1-O2-C3-C4 0°; C5-C6-C7-N8 125°; C6-C7-N8-C9 126°; C7-N8-C9-O10 176°; C7-N8-C11-C12 -59°,4.48
4,C1-O2-C3-C4 0°; C5-C6-C7-N8 -107°; C6-C7-N8-C9 -112°; C7-N8-C9-O10 176°; C7-N8-C11-C12 -99°,6.37
5,C1-O2-C3-C4 0°; C5-C6-C7-N8 69°; C6-C7-N8-C9 -97°; C7-N8-C9-O10 -3°; C7-N8-C11-C12 80°,8.49

## COc1ccc(CN(C=O)CCF)cc1

conformer,shape,ΔE (kJ/mol)
1,C1-O2-C3-C4 0°; C5-C6-C7-N8 62°; C6-C7-N8-C9 -121°; C7-N8-C9-O10 -178°; C7-N8-C11-C12 89°,0.00
2,C1-O2-C3-C4 179°; C5-C6-C7-N8 -115°; C6-C7-N8-C9 -101°; C7-N8-C9-O10 0°; C7-N8-C11-C12 -86°,4.00
3,C1-O2-C3-C4 0°; C5-C6-C7-N8 -74°; C6-C7-N8-C9 101°; C7-N8-C9-O10 5°; C7-N8-C11-C12 -76°,4.61
4,C1-O2-C3-C4 179°; C5-C6-C7-N8 -71°; C6-C7-N8-C9 116°; C7-N8-C9-O10 -179°; C7-N8-C11-C12 98°,5.16

## COc1ccc(CN(C=O)Cc2cccs2)cc1

conformer,shape,ΔE (kJ/mol)
1,C1-O2-C3-C4 -179°; C5-C6-C7-N8 -63°; C6-C7-N8-C9 110°; C7-N8-C9-O10 1°; C7-N8-C11-C12 -60°,0.00
2,C1-O2-C3-C4 1°; C5-C6-C7-N8 -120°; C6-C7-N8-C9 -118°; C7-N8-C9-O10 -180°; C7-N8-C11-C12 60°,0.12
3,C1-O2-C3-C4 -1°; C5-C6-C7-N8 -55°; C6-C7-N8-C9 120°; C7-N8-C9-O10 -180°; C7-N8-C11-C12 -57°,0.32
4,C1-O2-C3-C4 0°; C5-C6-C7-N8 -54°; C6-C7-N8-C9 122°; C7-N8-C9-O10 178°; C7-N8-C11-C12 -59°,0.34
5,C1-O2-C3-C4 -180°; C5-C6-C7-N8 -60°; C6-C7-N8-C9 132°; C7-N8-C9-O10 169°; C7-N8-C11-C12 -73°,0.90